## Enthalpies of homolysis of NCN1CCCC1 (calculated, gas phase, 298.15 K, from a machine-learned potential, ±0.019 eV)

bond: radicals formed | enthalpy of homolysis (eV)
C-N: [CH2]N + C1CC[N]C1 | 3.190
C-N: amino radical, [NH2] + [CH2]N1CCCC1 | 3.504
C-H: NCN1[CH]CCC1 + hydrogen atom, [H] | 3.922
C-H: N[CH]N1CCCC1 + hydrogen atom, [H] | 4.009
C-H: NCN1C[CH]CC1 + hydrogen atom, [H] | 4.227
N-H: [NH]CN1CCCC1 + hydrogen atom, [H] | 4.376